## Conformers (calculated, gas phase, atoms numbered as in the SMILES, hydrogens last, ±0.004 eV)

### CO[C@H]1C[C@@H](P(C)C)C[C@H]1C(=O)O[C@H]1CCCO1

conformer: shape | energy above the lowest (eV)
1: C1-O2-C3-C4 79°; C4-C5-P6-C7 170°; C9-C10-C11-O12 -5°; C10-C11-O13-C14 -177°; C11-O13-C14-C15 80° | 0.000
2: C1-O2-C3-C4 82°; C4-C5-P6-C7 169°; C9-C10-C11-O12 -6°; C10-C11-O13-C14 -176°; C11-O13-C14-C15 76° | 0.022
3: C1-O2-C3-C4 83°; C4-C5-P6-C7 -74°; C9-C10-C11-O12 176°; C10-C11-O13-C14 177°; C11-O13-C14-C15 83° | 0.062
4: C1-O2-C3-C4 82°; C4-C5-P6-C7 169°; C9-C10-C11-O12 179°; C10-C11-O13-C14 176°; C11-O13-C14-C15 85° | 0.065
5: C1-O2-C3-C4 83°; C4-C5-P6-C7 169°; C9-C10-C11-O12 174°; C10-C11-O13-C14 177°; C11-O13-C14-C15 83° | 0.066

### CO[C@H]1C[C@@H](P(C)C)C[C@H]1C(=O)O[C@@H]1CCCO1

1: C1-O2-C3-C4 165°; C4-C5-P6-C7 65°; C9-C10-C11-O12 -143°; C10-C11-O13-C14 174°; C11-O13-C14-C15 -86° | 0.000
2: C1-O2-C3-C4 82°; C4-C5-P6-C7 -73°; C9-C10-C11-O12 -177°; C10-C11-O13-C14 175°; C11-O13-C14-C15 -77° | 0.050
3: C1-O2-C3-C4 81°; C4-C5-P6-C7 68°; C9-C10-C11-O12 -177°; C10-C11-O13-C14 176°; C11-O13-C14-C15 -76° | 0.067
4: C1-O2-C3-C4 161°; C4-C5-P6-C7 -71°; C9-C10-C11-O12 32°; C10-C11-O13-C14 -171°; C11-O13-C14-C15 -81° | 0.067
5: C1-O2-C3-C4 81°; C4-C5-P6-C7 -175°; C9-C10-C11-O12 179°; C10-C11-O13-C14 -177°; C11-O13-C14-C15 -162° | 0.067

### CO[C@H]1C[C@H](P(C)C)CO[C@H]1C(=O)O

1: C1-O2-C3-C4 88°; C4-C5-P6-C7 179°; O10-C11-C12-O13 -177°; C11-C12-O14-H31 2°; O2 on C3 axial; P6 on C5 equatorial; C12 on C11 equatorial; hydrogen bond O14-H···O10 1.91 Å | 0.000
2: C1-O2-C3-C4 89°; C4-C5-P6-C7 67°; O10-C11-C12-O13 177°; C11-C12-O14-H31 180°; O2 on C3 axial; P6 on C5 equatorial; C12 on C11 equatorial | 0.080
3: C1-O2-C3-C4 88°; C4-C5-P6-C7 58°; O10-C11-C12-O13 178°; C11-C12-O14-H31 180°; O2 on C3 axial; P6 on C5 equatorial; C12 on C11 equatorial | 0.122
4: C1-O2-C3-C4 166°; C4-C5-P6-C7 -43°; O10-C11-C12-O13 4°; C11-C12-O14-H31 179°; O2 on C3 axial; P6 on C5 equatorial; C12 on C11 equatorial | 0.179
5: C1-O2-C3-C4 151°; C4-C5-P6-C7 159°; O10-C11-C12-O13 -17°; C11-C12-O14-H31 -10°; O2 on C3 equatorial; P6 on C5 axial; C12 on C11 axial; hydrogen bond O14-H···O2 1.74 Å | 0.181

### CO[C@H]1C[C@H](P(C)C)CO[C@@H]1C(=O)O

1: C1-O2-C3-C4 158°; C4-C5-P6-C7 61°; O10-C11-C12-O13 -160°; C11-C12-O14-H31 -3°; O2 on C3 axial; P6 on C5 equatorial; C12 on C11 axial; hydrogen bond O14-H···O10 2.00 Å | 0.000
2: C1-O2-C3-C4 72°; C4-C5-P6-C7 63°; O10-C11-C12-O13 -157°; C11-C12-O14-H31 -4°; O2 on C3 axial; P6 on C5 equatorial; C12 on C11 axial; hydrogen bond O14-H···O10 2.00 Å | 0.001
3: C1-O2-C3-C4 162°; C4-C5-P6-C7 172°; O10-C11-C12-O13 -6°; C11-C12-O14-H31 -179°; O2 on C3 axial; P6 on C5 equatorial; C12 on C11 axial | 0.001
4: C1-O2-C3-C4 161°; C4-C5-P6-C7 179°; O10-C11-C12-O13 -10°; C11-C12-O14-H31 -179°; O2 on C3 axial; P6 on C5 equatorial; C12 on C11 axial | 0.033
5: C1-O2-C3-C4 159°; C4-C5-P6-C7 -81°; O10-C11-C12-O13 177°; C11-C12-O14-H31 1°; hydrogen bond O14-H···O10 1.87 Å | 0.041

### CO[C@H]1C[C@H](S(=O)(=O)[C@@]2([P@](C)CS)CN[C@@H](NN)C[C@@H]2OC)S1

1: C1-O2-C3-C4 -174°; C4-C5-S6-O7 -26°; C5-S6-C9-P10 44°; S6-C9-P10-C11 157°; C9-P10-C12-S13 -104° | 0.000
2: C1-O2-C3-C4 -177°; C4-C5-S6-O7 68°; C5-S6-C9-P10 102°; S6-C9-P10-C11 66°; C9-P10-C12-S13 -104°; S6 on C9 equatorial; P10 on C9 axial; N17 on C16 axial; O21 on C20 equatorial | 0.032
3: C1-O2-C3-C4 -52°; C4-C5-S6-O7 62°; C5-S6-C9-P10 -80°; S6-C9-P10-C11 43°; C9-P10-C12-S13 -178° | 0.056
4: C1-O2-C3-C4 -53°; C4-C5-S6-O7 174°; C5-S6-C9-P10 164°; S6-C9-P10-C11 66°; C9-P10-C12-S13 -172°; S6 on C9 equatorial; P10 on C9 axial; N17 on C16 axial; O21 on C20 equatorial | 0.195
5: C1-O2-C3-C4 -177°; C4-C5-S6-O7 63°; C5-S6-C9-P10 174°; S6-C9-P10-C11 -108°; C9-P10-C12-S13 71°; S6 on C9 equatorial; P10 on C9 axial; N17 on C16 axial; O21 on C20 equatorial | 0.220

### CO[C@H]1C[C@H](S(C)(=O)=O)[C@H]2CCCC[C@@H]2[C@@H]1CNc1cnncn1

1: C1-O2-C3-C4 169°; C4-C5-S6-C7 49°; C15-C16-C17-N18 -78°; C16-C17-N18-C19 -102°; C17-N18-C19-C20 177°; O2 on C3 axial; S6 on C5 equatorial; C11 on C10 equatorial; C14 on C15 equatorial; C17 on C16 axial; C5 on C10 equatorial; C16 on C15 equatorial | 0.000
2: C1-O2-C3-C4 70°; C4-C5-S6-C7 -80°; C15-C16-C17-N18 174°; C16-C17-N18-C19 -77°; C17-N18-C19-C20 176°; O2 on C3 axial; S6 on C5 equatorial; C11 on C10 equatorial; C14 on C15 equatorial; C17 on C16 axial; C5 on C10 equatorial; C16 on C15 equatorial | 0.070
3: C1-O2-C3-C4 73°; C4-C5-S6-C7 46°; C15-C16-C17-N18 177°; C16-C17-N18-C19 174°; C17-N18-C19-C20 -13°; O2 on C3 axial; S6 on C5 equatorial; C11 on C10 equatorial; C14 on C15 equatorial; C17 on C16 axial; C5 on C10 equatorial; C16 on C15 equatorial | 0.109
4: C1-O2-C3-C4 67°; C4-C5-S6-C7 -79°; C15-C16-C17-N18 86°; C16-C17-N18-C19 -137°; C17-N18-C19-C20 -11°; O2 on C3 axial; S6 on C5 equatorial; C11 on C10 equatorial; C14 on C15 equatorial; C17 on C16 axial; C5 on C10 equatorial; C16 on C15 equatorial | 0.143
5: C1-O2-C3-C4 68°; C4-C5-S6-C7 51°; C15-C16-C17-N18 161°; C16-C17-N18-C19 -82°; C17-N18-C19-C20 168°; hydrogen bond N18-H···O2 2.14 Å | 0.199